# Calculated bonds broken and formed (isolated molecules, 298.15 K, bond dissociation enthalpies in kcal/mol, machine-learned potential, ±0.6 kcal/mol)

CS(=O)(=O)c1cccc(S(=O)(=O)NCO)c1 + water, O → CS(=O)(=O)O + O=S(=O)(NCO)c1ccccc1; broken S-C in CS(=O)(=O)c1cccc(S(=O)(=O)NCO)c1 82.2, O-H in water, O 118.6; formed S-O in CS(=O)(=O)O 90.4, C-H in O=S(=O)(NCO)c1ccccc1 113.3; ΔH 200.8 - 203.7 = -2.9 kcal/mol